**Computed reaction enthalpies from bond strengths (isolated molecules, 298.15 K, bond dissociation enthalpies in kcal/mol, from a machine-learned potential, ±0.5 kcal/mol)**

ClC(Cl)c1ccco1 + CCl -> Cc1ccco1 + ClC(Cl)Cl; broken C-C in ClC(Cl)c1ccco1 105.1, C-Cl in CCl 83.6; formed C-C in Cc1ccco1 112.9, C-Cl in ClC(Cl)Cl 74.1; ΔH 188.7 - 187.0 = 1.7 kcal/mol

N#CC(C=O)CC=O + F -> O=CCC(F)C=O + C#N; broken C-C in N#CC(C=O)CC=O 107.7, F-H in F 136.3; formed C-F in O=CCC(F)C=O 102.3, C-H in C#N 126.3; ΔH 244.0 - 228.6 = 15.4 kcal/mol

CC(=O)OCC1CCC1 + N -> CN + O=COCC1CCC1; broken C-C in CC(=O)OCC1CCC1 93.9, N-H in N 107.2; formed C-N in CN 84.2, C-H in O=COCC1CCC1 98.8; ΔH 201.1 - 183.0 = 18.1 kcal/mol